Computed electron affinities of radicals (isolated molecules, 298.15 K, ±0.02 eV):

| radical | anion | electron affinity (eV) |
| --- | --- | --- |
| C[Si](C)(C)C1[N]C1c1ccco1 | C[Si](C)(C)C1[N-]C1c1ccco1 | 1.373 |